Effects of one substituent (calculated, gas phase, 298.15 K, machine-learned potential, ±3 kJ/mol)

Bond dissociation enthalpy

substituent,molecule,product,bond dissociation enthalpy (kJ/mol)
nitro,CN(C)CC(=O)c1cccc([N+](=O)[O-])c1,CN(C)CC(=O)c1[c]ccc([N+](=O)[O-])c1 + [H],471.2
dimethylamino,CN(C)CC(=O)c1cccc(N(C)C)c1,CN(C)CC(=O)c1[c]ccc(N(C)C)c1 + [H],472.4
amino,CN(C)CC(=O)c1cccc(N)c1,CN(C)CC(=O)c1[c]ccc(N)c1 + [H],471.9
isopropyl,CC(C)c1cccc(C(=O)CN(C)C)c1,CC(C)c1cc[c]c(C(=O)CN(C)C)c1 + [H],469.6
acetoxy,CC(=O)Oc1cccc(C(=O)CN(C)C)c1,CC(=O)Oc1cc[c]c(C(=O)CN(C)C)c1 + [H],470.0

Deprotonation enthalpy

substituent,molecule,product,deprotonation enthalpy (kJ/mol)
acetyl,COC(=O)c1cccc(C(=O)OCC(C)=O)c1,COC(=O)c1cccc(C(=O)O[CH-]C(C)=O)c1,1484.7
carboxy,COC(=O)c1cccc(C(=O)OCC(=O)O)c1,COC(=O)c1cccc(C(=O)O[CH-]C(=O)O)c1,1503.4
carbamoyl,COC(=O)c1cccc(C(=O)OCC(N)=O)c1,COC(=O)c1cccc(C(=O)O[CH-]C(N)=O)c1,1517.7
formyl,COC(=O)c1cccc(C(=O)OCC=O)c1,COC(=O)c1cccc(C(=O)O[CH-]C=O)c1,1467.3
cyano,COC(=O)c1cccc(C(=O)OCC#N)c1,COC(=O)c1cccc(C(=O)O[CH-]C#N)c1,1499.9

Hydration of the carbonyl group with O

substituent,molecule,product,reaction enthalpy (kJ/mol)
vinyl,C=CCC(=O)CC=C,C=CCC(O)(O)CC=C,-34.7
dimethylphosphino,C=CCC(=O)CP(C)C,C=CCC(O)(O)CP(C)C,-30.2
trifluoromethyl,C=CCC(=O)CC(F)(F)F,C=CCC(O)(O)CC(F)(F)F,-31.6
hydroxy,C=CCC(=O)CO,C=CCC(O)(O)CO,-31.3
benzyl,C=CCC(=O)CCc1ccccc1,C=CCC(O)(O)CCc1ccccc1,-25.4